## Reaction enthalpies from bond strengths (computed, isolated molecules, 298.15 K, bond dissociation enthalpies in kJ/mol, from a machine-learned potential, ±2 kJ/mol)

CC(=O)Nc1cccc(C=O)n1 + hydrogen fluoride, F → O=Cc1cccc(F)n1 + acetamide, CC(N)=O
Broken: C-N in CC(=O)Nc1cccc(C=O)n1 466.0, F-H in hydrogen fluoride, F 570.3
Formed: C-F in O=Cc1cccc(F)n1 528.7, N-H in acetamide, CC(N)=O 466.9
ΔH = 1036.3 - 995.6 = 40.7 kJ/mol

CC(=O)Nc1cccc(Cc2ccccc2)n1 + hydrogen peroxide, OO → CC(=O)NO + Oc1cccc(Cc2ccccc2)n1
Broken: N-C in CC(=O)Nc1cccc(Cc2ccccc2)n1 463.0, O-O in hydrogen peroxide, OO 209.5
Formed: N-O in CC(=O)NO 294.1, C-O in Oc1cccc(Cc2ccccc2)n1 480.1
ΔH = 672.5 - 774.2 = -101.7 kJ/mol

CC(=O)Nc1cccc(Cl)n1 + hydrogen fluoride, F → Fc1cccc(Cl)n1 + acetamide, CC(N)=O
Broken: C-N in CC(=O)Nc1cccc(Cl)n1 468.0, F-H in hydrogen fluoride, F 570.3
Formed: C-F in Fc1cccc(Cl)n1 528.8, N-H in acetamide, CC(N)=O 466.9
ΔH = 1038.3 - 995.7 = 42.6 kJ/mol

CC(=O)Nc1cccc([N+](=O)[O-])n1 + chloromethane, CCl → CC(=O)Nc1nc([N+](=O)[O-])ccc1C + hydrogen chloride, Cl
Broken: C-H in CC(=O)Nc1cccc([N+](=O)[O-])n1 480.8, C-Cl in chloromethane, CCl 349.7
Formed: C-C in CC(=O)Nc1nc([N+](=O)[O-])ccc1C 432.1, H-Cl in hydrogen chloride, Cl 431.1
ΔH = 830.5 - 863.2 = -32.7 kJ/mol